**Computed dissociation curves (isolated molecules, molecules kept rigid in the shapes that they have in contact, zero with the same shapes far apart, from a machine-learned potential, ±0.1 kcal/mol)**

**FN1CC1 and CCO (ethanol), N···H**

| distance (Å) | energy (kcal/mol) |
| --- | --- |
| 1.64 | -2.0 |
| 1.84 | -5.6 |
| 2.04 | -6.4 |
| 2.24 | -6.0 |
| 2.44 | -5.1 |
| 2.74 | -3.9 |
| 3.04 | -2.9 |
| 3.54 | -1.7 |
| 4.04 | -1.1 |
| 5.04 | -0.5 |
| 6.04 | -0.3 |
| 8.04 | -0.1 |

**CC(C)CN and C1CCOC1 (tetrahydrofuran), N···O**

| distance (Å) | energy (kcal/mol) |
| --- | --- |
| 2.70 | -2.5 |
| 2.90 | -4.8 |
| 3.10 | -5.3 |
| 3.30 | -5.1 |
| 3.50 | -4.5 |
| 3.80 | -3.5 |
| 4.10 | -2.6 |
| 4.60 | -1.6 |
| 5.10 | -1.0 |
| 6.10 | -0.4 |
| 7.10 | -0.2 |
| 9.10 | -0.1 |

**NC(=O)[C@@H]1C=N1 and NC=O (formamide), O···H**

| distance (Å) | energy (kcal/mol) |
| --- | --- |
| 1.51 | -6.2 |
| 1.71 | -11.0 |
| 1.91 | -12.0 |
| 2.11 | -11.4 |
| 2.31 | -10.2 |
| 2.61 | -8.2 |
| 2.91 | -6.4 |
| 3.41 | -4.4 |
| 3.91 | -3.0 |
| 4.91 | -1.6 |
| 5.91 | -0.9 |
| 7.91 | -0.4 |